## Dissociation curves of [SiH3]c1ccc[nH]1 and c1cnc[nH]1, H···N (calculated, isolated molecules, molecules kept rigid in the shapes that they have in contact, zero with the same shapes far apart, ±0.1 kcal/mol)

distance (Å): interaction energy (kcal/mol)
- 1.57: -5.0
- 1.77: -9.4
- 1.97: -10.3
- 2.17: -9.8
- 2.37: -8.7
- 2.67: -6.9
- 2.97: -5.3
- 3.47: -3.4
- 3.97: -2.2
- 4.97: -1.0
- 5.97: -0.5
- 7.97: -0.2